Bond dissociation enthalpies (calculated, isolated molecules, 298.15 K, ±2 kJ/mol)

C=C(C)COS(=O)(=O)c1ccccc1:

| bond | radicals formed | bond dissociation enthalpy (kJ/mol) |
| --- | --- | --- |
| C-H | C=C(C)COS(=O)(=O)c1[c]cccc1 + [H] (hydrogen atom) | 480.3 |
| C-H | C=C(C)COS(=O)(=O)c1c[c]ccc1 + [H] (hydrogen atom) | 473.9 |
| C-H | C=C(C)COS(=O)(=O)c1cc[c]cc1 + [H] (hydrogen atom) | 472.9 |
| C-H | [CH]=C(C)COS(=O)(=O)c1ccccc1 + [H] (hydrogen atom) | 470.3 |
| C-C | C=[C]COS(=O)(=O)c1ccccc1 + [CH3] (methyl radical) | 430.4 |
| C-C | C=[C]C + [CH2]OS(=O)(=O)c1ccccc1 | 418.2 |
| C-H | [CH2]C(=C)COS(=O)(=O)c1ccccc1 + [H] (hydrogen atom) | 375.1 |
| C-S | C=C(C)CO[S](=O)=O + [c]1ccccc1 (phenyl radical) | 371.0 |
| C-H | C=C(C)[CH]OS(=O)(=O)c1ccccc1 + [H] (hydrogen atom) | 361.0 |
| O-S | C=C(C)C[O] + O=[S](=O)c1ccccc1 | 339.2 |
| C-O | [CH2]C(=C)C + [O]S(=O)(=O)c1ccccc1 | 318.0 |

CCCN(C)C(=O)COC(C)=O:

| bond | radicals formed | bond dissociation enthalpy (kJ/mol) |
| --- | --- | --- |
| C-H | [CH2]CCN(C)C(=O)COC(C)=O + [H] (hydrogen atom) | 424.9 |
| C-O | CCCN(C)C(=O)C[O] + C[C]=O (acetyl radical) | 419.8 |
| C-H | [CH2]C(=O)OCC(=O)N(C)CCC + [H] (hydrogen atom) | 414.4 |
| C-H | C[CH]CN(C)C(=O)COC(C)=O + [H] (hydrogen atom) | 412.7 |
| C-C | CCCN(C)C(=O)CO[C]=O + [CH3] (methyl radical) | 403.0 |
| C-H | CCCN(C)C(=O)[CH]OC(C)=O + [H] (hydrogen atom) | 395.6 |
| C-H | CC[CH]N(C)C(=O)COC(C)=O + [H] (hydrogen atom) | 393.8 |
| C-H | [CH2]N(CCC)C(=O)COC(C)=O + [H] (hydrogen atom) | 388.5 |
| C-N | CCC[N]C + CC(=O)OC[C]=O | 383.0 |
| C-C | [CH3] (methyl radical) + [CH2]CN(C)C(=O)COC(C)=O | 380.2 |
| C-N | [CH2]CC + C[N]C(=O)COC(C)=O | 376.0 |
| C-N | CCC[N]C(=O)COC(C)=O + [CH3] (methyl radical) | 370.6 |
| C-O | [CH2]C(=O)N(C)CCC + CC([O])=O | 353.2 |
| C-C | CCCN(C)[C]=O + [CH2]OC(C)=O | 349.1 |
| C-C | [CH2]C (ethyl radical) + [CH2]N(C)C(=O)COC(C)=O | 343.3 |

CS(=O)(=O)CC(=O)CF:

| bond | radicals formed | bond dissociation enthalpy (kJ/mol) |
| --- | --- | --- |
| C-H | [CH2]S(=O)(=O)CC(=O)CF + [H] (hydrogen atom) | 438.3 |
| C-F | [CH2]C(=O)CS(C)(=O)=O + [F] (fluorine atom) | 429.9 |
| C-H | CS(=O)(=O)[CH]C(=O)CF + [H] (hydrogen atom) | 418.9 |
| C-H | CS(=O)(=O)CC(=O)[CH]F + [H] (hydrogen atom) | 378.3 |
| C-C | [CH2]S(C)(=O)=O + O=[C]CF | 359.8 |
| C-C | CS(=O)(=O)C[C]=O + [CH2]F | 356.9 |
| C-S | [CH3] (methyl radical) + O=C(CF)C[S](=O)=O | 309.9 |
| C-S | C[S](=O)=O + [CH2]C(=O)CF | 263.8 |

Fc1cc(Cl)on1:

| bond | radicals formed | bond dissociation enthalpy (kJ/mol) |
| --- | --- | --- |
| C-F | [F] (fluorine atom) + Clc1c[c]no1 | 531.4 |
| C-H | Fc1[c]c(Cl)on1 + [H] (hydrogen atom) | 518.6 |
| C-Cl | Fc1c[c]on1 + [Cl] (chlorine atom) | 416.4 |

Cc1nnc(N)nc1N:

| bond | radicals formed | bond dissociation enthalpy (kJ/mol) |
| --- | --- | --- |
| C-N | Cc1nn[c]nc1N + [NH2] (amino radical) | 463.7 |
| C-N | Cc1[c]nc(N)nn1 + [NH2] (amino radical) | 444.9 |
| N-H | Cc1nnc([NH])nc1N + [H] (hydrogen atom) | 427.3 |
| C-C | [CH3] (methyl radical) + Nc1[c]nnc(N)n1 | 423.6 |
| N-H | Cc1nnc(N)nc1[NH] + [H] (hydrogen atom) | 415.2 |
| C-H | [CH2]c1nnc(N)nc1N + [H] (hydrogen atom) | 379.0 |

C[Si](C)(C)C=CC(=O)CC(=O)O:

| bond | radicals formed | bond dissociation enthalpy (kJ/mol) |
| --- | --- | --- |
| O-H | C[Si](C)(C)C=CC(=O)CC([O])=O + [H] (hydrogen atom) | 461.4 |
| C-O | C[Si](C)(C)C=CC(=O)C[C]=O + [OH] (hydroxyl radical) | 457.5 |
| C-Si | C[Si](C)C + [CH]=CC(=O)CC(=O)O | 430.4 |
| C-H | C[Si](C)(C)[C]=CC(=O)CC(=O)O + [H] (hydrogen atom) | 430.0 |
| C-H | C[Si](C)(C)C=[C]C(=O)CC(=O)O + [H] (hydrogen atom) | 427.6 |
| C-H | [CH2][Si](C)(C)C=CC(=O)CC(=O)O + [H] (hydrogen atom) | 424.2 |
| C-C | [CH]=C[Si](C)(C)C + O=[C]CC(=O)O | 395.2 |
| C-H | C[Si](C)(C)C=CC(=O)[CH]C(=O)O + [H] (hydrogen atom) | 379.4 |
| C-Si | [CH3] (methyl radical) + C[Si](C)C=CC(=O)CC(=O)O | 376.7 |
| C-C | [CH2]C(=O)C=C[Si](C)(C)C + O=[C]O | 359.1 |
| C-C | C[Si](C)(C)C=C[C]=O + [CH2]C(=O)O | 328.1 |

O=C(Cc1ccco1)C(O)Oc1ccccc1:

| bond | radicals formed | bond dissociation enthalpy (kJ/mol) |
| --- | --- | --- |
| C-H | O=C(Cc1[c]cco1)C(O)Oc1ccccc1 + [H] (hydrogen atom) | 503.9 |
| C-H | O=C(Cc1c[c]co1)C(O)Oc1ccccc1 + [H] (hydrogen atom) | 502.7 |
| C-H | O=C(Cc1cc[c]o1)C(O)Oc1ccccc1 + [H] (hydrogen atom) | 502.4 |
| C-H | O=C(Cc1ccco1)C(O)Oc1cc[c]cc1 + [H] (hydrogen atom) | 475.4 |
| C-H | O=C(Cc1ccco1)C(O)Oc1[c]cccc1 + [H] (hydrogen atom) | 475.1 |
| C-H | O=C(Cc1ccco1)C(O)Oc1c[c]ccc1 + [H] (hydrogen atom) | 471.3 |
| O-H | [O]C(Oc1ccccc1)C(=O)Cc1ccco1 + [H] (hydrogen atom) | 448.5 |
| C-C | [CH2]C(=O)C(O)Oc1ccccc1 + [c]1ccco1 | 444.7 |
| C-O | [O]C(O)C(=O)Cc1ccco1 + [c]1ccccc1 (phenyl radical) | 414.3 |
| C-O | O=C([CH]Oc1ccccc1)Cc1ccco1 + [OH] (hydroxyl radical) | 378.8 |
| C-C | O=[C]Cc1ccco1 + O[CH]Oc1ccccc1 | 351.6 |
| C-H | O=C(Cc1ccco1)[C](O)Oc1ccccc1 + [H] (hydrogen atom) | 349.2 |
| C-H | O=C([CH]c1ccco1)C(O)Oc1ccccc1 + [H] (hydrogen atom) | 328.9 |
| C-C | O=[C]C(O)Oc1ccccc1 + [CH2]c1ccco1 | 307.5 |
| C-O | O=C([CH]O)Cc1ccco1 + [O]c1ccccc1 (phenoxy radical) | 225.1 |

Sc1cccc(CCc2ccccc2)c1:

| bond | radicals formed | bond dissociation enthalpy (kJ/mol) |
| --- | --- | --- |
| C-H | Sc1[c]ccc(CCc2ccccc2)c1 + [H] (hydrogen atom) | 474.1 |
| C-H | Sc1cc[c]c(CCc2ccccc2)c1 + [H] (hydrogen atom) | 473.4 |
| C-H | Sc1cccc(CCc2cc[c]cc2)c1 + [H] (hydrogen atom) | 472.2 |
| C-H | Sc1[c]c(CCc2ccccc2)ccc1 + [H] (hydrogen atom) | 471.3 |
| C-H | Sc1c[c]cc(CCc2ccccc2)c1 + [H] (hydrogen atom) | 470.8 |
| C-H | Sc1cccc(CCc2c[c]ccc2)c1 + [H] (hydrogen atom) | 470.5 |
| C-H | Sc1cccc(CCc2[c]cccc2)c1 + [H] (hydrogen atom) | 470.3 |
| C-C | Sc1c[c]ccc1 + [CH2]Cc1ccccc1 | 438.1 |
| C-C | [CH2]Cc1cccc(S)c1 + [c]1ccccc1 (phenyl radical) | 437.3 |
| C-H | Sc1cccc([CH]Cc2ccccc2)c1 + [H] (hydrogen atom) | 374.8 |
| C-H | Sc1cccc(C[CH]c2ccccc2)c1 + [H] (hydrogen atom) | 373.6 |
| C-S | [SH] (sulfanyl radical) + [c]1cccc(CCc2ccccc2)c1 | 369.1 |
| S-H | [S]c1cccc(CCc2ccccc2)c1 + [H] (hydrogen atom) | 336.9 |
| C-C | [CH2]c1cccc(S)c1 + [CH2]c1ccccc1 (benzyl radical) | 279.9 |